Geometry (computed, isolated molecules, Å, at the energy minimum)

18
C5H10FNO
C -0.4287 -0.6804 0.4430
H 0.2669 1.3529 1.9757
H -0.0442 2.6139 0.7795
O 2.4421 -1.4710 0.9460
H -0.2023 -0.7911 1.5041
C -0.7959 1.0770 -1.1681
H -0.5879 0.3934 -1.9848
H 2.3884 -1.0785 -1.0387
C -0.3304 1.6155 1.1048
H -1.3908 1.6412 1.3981
H 0.2162 -2.7132 0.1608
F 0.1093 -1.7872 -1.6177
N -0.0761 0.6696 0.0305
C 0.4067 -1.7259 -0.2624
H -1.8836 1.1016 -1.0014
H -1.4966 -0.9003 0.3013
C 1.8775 -1.3923 -0.1147
H -0.4705 2.0748 -1.4562

Structure: CN(C)C[C@@H](F)C=O

20
C5H9F4NO
C -1.1183 2.3264 -0.1170
N -0.0053 1.3950 -0.0212
F 1.4442 -3.4685 -0.9260
F -0.4727 -4.3370 -0.4635
C 0.9417 1.8672 0.9803
H -1.4284 -0.0968 -0.2624
C 0.4502 -1.0095 -0.2360
H 0.4803 1.9322 1.9771
C 0.1357 -3.2404 -0.8682
H -0.6754 -0.1156 1.3368
H -1.8038 2.0062 -0.8990
F 1.6272 -1.0090 0.4621
F -0.2670 -2.9697 -2.1140
C -0.4889 0.0589 0.2666
H -0.7386 3.3126 -0.3763
O -0.1844 -2.2489 -0.0126
H -1.6773 2.4115 0.8270
H 1.7977 1.2038 1.0378
H 1.2897 2.8586 0.6972
H 0.6935 -0.8771 -1.2886

Structure: CN(C)C[C@@H](F)OC(F)(F)F